## Calculated conformers of NS(=O)(=O)c1ccon1 (gas phase, atoms numbered as in the SMILES, hydrogens last, ±0.4 kJ/mol)

conformer	shape	ΔE (kJ/mol)
1	H10-N1-S2-O3 -47°; N1-S2-C5-C6 -179°	0.00
2	H10-N1-S2-O3 5°; N1-S2-C5-C6 -103°	9.02
3	H10-N1-S2-O3 131°; N1-S2-C5-C6 0°	16.51